Reaction enthalpies from bond strengths, computed (gas phase, 298.15 K, bond dissociation enthalpies in kJ/mol, machine-learned potential, ±2 kJ/mol):

CC(=O)C1C=CCOO1 + CCl → C + O=C(CCl)C1C=CCOO1; broken H-C in CC(=O)C1C=CCOO1 401, C-Cl in CCl 350; formed H-C in C 438, C-Cl in O=C(CCl)C1C=CCOO1 313; ΔH 751 - 751 = 0 kJ/mol

CCC(C)[Si](C)(C)C + CCl → CCCC(C)[Si](C)(C)C + Cl; broken C-H in CCC(C)[Si](C)(C)C 422, C-Cl in CCl 350; formed C-C in CCCC(C)[Si](C)(C)C 372, H-Cl in Cl 431; ΔH 772 - 803 = -31 kJ/mol